Reaction thermochemistry, calculated (isolated molecules, 298.15 K, from a machine-learned potential, ±0.03 eV)

reaction: type | reaction enthalpy (eV) | Gibbs energy of reaction (eV)
- Cc1cc(N(C)C)no1 + O[N+](=O)[O-] ⇌ Cc1onc(N(C)C)c1[N+](=O)[O-] + O: nitration of the aromatic ring with nitric acid | -1.049 | -0.961
- Cc1cc(N(C)C)no1 + ClCl ⇌ Cc1onc(N(C)C)c1Cl + Cl: chlorination of the aromatic ring | -1.077 | -1.046
- Cc1cc(N(C)C)no1 + ClCl ⇌ Cc1cc(N(C)CCl)no1 + Cl: chlorination of a saturated carbon | -1.414 | -1.390
- Cc1cc(N(C)C)no1 + ClCl ⇌ CN(C)c1cc(CCl)on1 + Cl: chlorination of a saturated carbon | -1.056 | -1.028
- Cc1ccc(-c2ccno2)cc1 + ClCl ⇌ Cc1ccc(-c2oncc2Cl)cc1 + Cl: chlorination of the aromatic ring | -1.059 | -1.029
- Cc1ccc(-c2ccno2)cc1 + ClCl ⇌ ClCc1ccc(-c2ccno2)cc1 + Cl: chlorination of a saturated carbon | -1.160 | -1.115
- Cc1ccc(-c2ccno2)cc1 + O[N+](=O)[O-] ⇌ Cc1ccc(-c2oncc2[N+](=O)[O-])cc1 + O: nitration of the aromatic ring with nitric acid | -1.001 | -0.930
- Cc1ccc(-c2ccno2)cc1 + O[N+](=O)[O-] ⇌ Cc1ccc(-c2ccno2)c([N+](=O)[O-])c1 + O: nitration of the aromatic ring with nitric acid | -1.047 | -0.987
- Cc1ccc(-c2ccno2)cc1 + ClCl ⇌ Cc1ccc(-c2cc(Cl)no2)cc1 + Cl: chlorination of the aromatic ring | -1.151 | -1.128
- Cc1ccc(-c2ccon2)cc1 + ClCl ⇌ ClCc1ccc(-c2ccon2)cc1 + Cl: chlorination of a saturated carbon | -1.168 | -1.124
- Cc1ccc(-c2ccon2)cc1 + ClCl ⇌ Cc1ccc(-c2ccon2)c(Cl)c1 + Cl: chlorination of the aromatic ring | -1.197 | -1.169
- Cc1ccc(-c2ccon2)cc1 + O[N+](=O)[O-] ⇌ Cc1ccc(-c2nocc2[N+](=O)[O-])cc1 + O: nitration of the aromatic ring with nitric acid | -0.941 | -0.873
- Cc1ccc(-c2ccon2)cc1 + O[N+](=O)[O-] ⇌ Cc1ccc(-c2ccon2)cc1[N+](=O)[O-] + O: nitration of the aromatic ring with nitric acid | -1.233 | -1.135
- Cc1ccc(-c2ccon2)cc1 + ClCl ⇌ Cc1ccc(-c2ccon2)cc1Cl + Cl: chlorination of the aromatic ring | -1.303 | -1.252
- Cc1ccno1 + ClCl ⇌ ClCc1ccno1 + Cl: chlorination of a saturated carbon | -1.037 | -1.017
- Cc1ccno1 + ClCl ⇌ Cc1oncc1Cl + Cl: chlorination of the aromatic ring | -1.090 | -1.080
- Cc1ccno1 + O[N+](=O)[O-] ⇌ Cc1cc([N+](=O)[O-])no1 + O: nitration of the aromatic ring with nitric acid | -0.962 | -0.918
- Cc1ccno1 + O[N+](=O)[O-] ⇌ Cc1oncc1[N+](=O)[O-] + O: nitration of the aromatic ring with nitric acid | -1.114 | -1.069
- Cc1ccno1 + ClCl ⇌ Cc1cc(Cl)no1 + Cl: chlorination of the aromatic ring | -1.150 | -1.133
- ClCc1cc(-c2ccncc2)no1 + O ⇌ OCc1cc(-c2ccncc2)no1 + Cl: exchange of chlorine for hydroxyl | 0.208 | 0.226
- ClCc1cc(-c2ccncc2)no1 + ClCl ⇌ ClC(Cl)c1cc(-c2ccncc2)no1 + Cl: chlorination of a saturated carbon | -1.002 | -0.968
- ClCc1cc(-c2ccncc2)no1 + O[N+](=O)[O-] ⇌ O=[N+]([O-])c1cc(-c2cc(CCl)on2)ccn1 + O: nitration of the aromatic ring with nitric acid | -1.229 | -1.164
- ClCc1cc(-c2ccncc2)no1 + ClCl ⇌ ClCc1cc(-c2ccncc2Cl)no1 + Cl: chlorination of the aromatic ring | -1.158 | -1.120
- ClCc1cc(-c2ccncc2)no1 + ClCl ⇌ ClCc1onc(-c2ccncc2)c1Cl + Cl: chlorination of the aromatic ring | -1.044 | -1.009
- ClCc1cc(-c2ccncc2)no1 + C ⇌ CCl + Cc1cc(-c2ccncc2)no1: exchange of groups with methane | -0.016 | -0.078
- ClCc1cc(-c2ccncc2)no1 + O[N+](=O)[O-] ⇌ O=[N+]([O-])c1cnccc1-c1cc(CCl)on1 + O: nitration of the aromatic ring with nitric acid | -1.002 | -0.928
- ClCc1cc(CCl)on1 + C ⇌ CCl + Cc1cc(CCl)no1: exchange of groups with methane | -0.019 | -0.084
- ClCc1cc(CCl)on1 + O ⇌ OCc1cc(CCl)no1 + Cl: exchange of chlorine for hydroxyl | 0.197 | 0.213
- ClCc1cc(CCl)on1 + C ⇌ CCl + Cc1cc(CCl)on1: exchange of groups with methane | 0.042 | -0.019
- ClCc1cc(CCl)on1 + ClCl ⇌ ClCc1cc(C(Cl)Cl)no1 + Cl: chlorination of a saturated carbon | -1.049 | -1.020
- ClCc1cc(CCl)on1 + ClCl ⇌ ClCc1noc(CCl)c1Cl + Cl: chlorination of the aromatic ring | -1.081 | -1.056
- ClCc1cc(CCl)on1 + O ⇌ OCc1cc(CCl)on1 + Cl: exchange of chlorine for hydroxyl | 0.215 | 0.230
- ClCc1cc(CCl)on1 + ClCl ⇌ ClCc1cc(C(Cl)Cl)on1 + Cl: chlorination of a saturated carbon | -1.032 | -0.996
- ClCc1cc(CCl)on1 + O[N+](=O)[O-] ⇌ O=[N+]([O-])c1c(CCl)noc1CCl + O: nitration of the aromatic ring with nitric acid | -1.017 | -0.936
- Clc1cc(Br)on1 + O[N+](=O)[O-] ⇌ O=[N+]([O-])c1c(Cl)noc1Br + O: nitration of the aromatic ring with nitric acid | -0.789 | -0.728
- Clc1cc(Br)on1 + ClCl ⇌ Clc1noc(Br)c1Cl + Cl: chlorination of the aromatic ring | -1.019 | -1.001
- Clc1cc(Br)on1 + Cl ⇌ Clc1cc(Cl)on1 + Br: exchange of bromine for chlorine | 0.035 | 0.036
- Clc1cc(C2CC2)no1 + ClCl ⇌ Clc1onc(C2CC2)c1Cl + Cl: chlorination of the aromatic ring | -1.064 | -1.046
- Clc1cc(C2CC2)no1 + [H][H] ⇌ CC(C)c1cc(Cl)on1: opening of the three-membered ring with hydrogen | -1.616 | -1.278
- Clc1cc(C2CC2)no1 + O[N+](=O)[O-] ⇌ O=[N+]([O-])c1c(C2CC2)noc1Cl + O: nitration of the aromatic ring with nitric acid | -0.952 | -0.890
- Clc1cc(C2CC2)no1 + [H][H] ⇌ CCCc1cc(Cl)on1: opening of the three-membered ring with hydrogen | -1.563 | -1.230
- Clc1cc(C2CC2)no1 + ClCl ⇌ Clc1cc(C2CC2Cl)no1 + Cl: chlorination of a saturated carbon | -1.193 | -1.172
- Clc1cc(C2CC2)no1 + ClCl ⇌ Clc1cc(C2(Cl)CC2)no1 + Cl: chlorination of a saturated carbon | -1.180 | -1.145
- FC(F)(F)Oc1cc(C2CC2)no1 + O[N+](=O)[O-] ⇌ O=[N+]([O-])c1c(C2CC2)noc1OC(F)(F)F + O: nitration of the aromatic ring with nitric acid | -0.886 | -0.820
- FC(F)(F)Oc1cc(C2CC2)no1 + [H][H] ⇌ CCCc1cc(OC(F)(F)F)on1: opening of the three-membered ring with hydrogen | -1.563 | -1.225
- FC(F)(F)Oc1cc(C2CC2)no1 + [H][H] ⇌ CC(C)c1cc(OC(F)(F)F)on1: opening of the three-membered ring with hydrogen | -1.617 | -1.278
- FC(F)(F)Oc1cc(C2CC2)no1 + ClCl ⇌ FC(F)(F)Oc1cc(C2(Cl)CC2)no1 + Cl: chlorination of a saturated carbon | -1.169 | -1.132
- FC(F)(F)Oc1cc(C2CC2)no1 + ClCl ⇌ FC(F)(F)Oc1cc(C2CC2Cl)no1 + Cl: chlorination of a saturated carbon | -1.187 | -1.161
- FC(F)(F)Oc1cc(C2CC2)no1 + ClCl ⇌ FC(F)(F)Oc1onc(C2CC2)c1Cl + Cl: chlorination of the aromatic ring | -1.005 | -0.985
- FC(F)(F)Oc1cc(C2CO2)on1 + ClCl ⇌ FC(F)(F)Oc1cc(C2(Cl)CO2)on1 + Cl: chlorination of a saturated carbon | -1.191 | -1.149
- FC(F)(F)Oc1cc(C2CO2)on1 + ClCl ⇌ FC(F)(F)Oc1noc(C2CO2)c1Cl + Cl: chlorination of the aromatic ring | -0.986 | -0.964
- FC(F)(F)Oc1cc(C2CO2)on1 + ClCl ⇌ FC(F)(F)Oc1cc(C2OC2Cl)on1 + Cl: chlorination of a saturated carbon | -1.261 | -1.228
- FC(F)(F)Oc1cc(C2CO2)on1 + O ⇌ OCC(O)c1cc(OC(F)(F)F)no1: opening of the epoxide with water | -1.011 | -0.536
- FC(F)(F)Oc1cc(C2CO2)on1 + O[N+](=O)[O-] ⇌ O=[N+]([O-])c1c(OC(F)(F)F)noc1C1CO1 + O: nitration of the aromatic ring with nitric acid | -0.839 | -0.772